## Conformers, computed (gas phase, atoms numbered as in the SMILES, hydrogens last, machine-learned potential, ±0.004 eV)

### C1CC[C@@H]2COCCC[C@@H]2C1

conformer	shape	ΔE (eV)
1	C5 on C4 equatorial; C9 on C10 axial	0.000
2	C5 on C4 equatorial; C9 on C10 axial	0.138
3	differs in other angles	0.139
4	differs in other angles	0.286
5	differs in other angles	0.314

### C1CC[C@@H]2COCCC[C@H]2C1

conformer	shape	ΔE (eV)
1	C5 on C4 equatorial; C9 on C10 equatorial	0.000
2	C5 on C4 equatorial; C9 on C10 equatorial	0.090
3	differs in other angles	0.202